Heats of reaction, calculated (gas phase, 298.15 K, from a machine-learned potential, ±0.6 kcal/mol)

| reaction | type | reaction enthalpy (kcal/mol) | ΔG (kcal/mol) | log10 K |
| --- | --- | --- | --- | --- |
| C=C(C)C(=O)CC(=O)SC + O → C=C(C)C(O)(O)CC(=O)SC | hydration of the carbonyl group | -6.4 | 5.6 | -4.1 |
| CCNC(=O)CBr + ClCl → CCNC(=O)C(Cl)Br + Cl | chlorination of a saturated carbon | -23.6 | -22.9 | 16.8 |
| CN(C)C1C=C1 + ClCl → CN(CCl)C1C=C1 + Cl | chlorination of a saturated carbon | -34.6 | -34.4 | 25.2 |
| O=CCOC=O + CO → COC(O)COC=O | addition of methanol to the carbonyl group | -13.9 | -0.7 | 0.5 |
| CN(C)C1CCCCC(SC2CCCOCC2)C1 + ClCl → CN(C)C1CCCC(Cl)C(SC2CCCOCC2)C1 + Cl | chlorination of a saturated carbon | -29.5 | -28.7 | 21.0 |
| N#Cc1nc(O)cs1 + O[N+](=O)[O-] → N#Cc1nc(O)c([N+](=O)[O-])s1 + O | nitration of the aromatic ring with nitric acid | -24.5 | -22.7 | 16.6 |
| NC1CCCC(C(=O)O)N1 + CO → COC(=O)C1CCCC(N)N1 + O | esterification with methanol | -5.5 | -4.5 | 3.3 |